One bond to hydrogen stretched or pressed, calculated positions (Å) and forces (eV/Å, ±0.009). Atoms in the order of the SMILES, hydrogens last

molecule                                  bond    relaxed length (Å)  length (Å)  force on H, away from its neighbour (eV/Å)  energy above the relaxed shape (eV)
O=C(O)C[C@@H]1CCOC1=O                     O3–H11  0.967               1.256       -5.697                                      1.140
N#CC[C@@H](CC=O)Cc1ccc([N+](=O)[O-])cc1   C8–H24  1.091               1.004       3.677                                       0.148
CC(C)(C)C=C=CCF                           C4–H16  1.090               1.307       -3.929                                      0.523
C=CO[C@@H](/C=C\c1ccc(C#N)cc1)[S@@](C)=O  C2–H20  1.079               0.951       6.643                                       0.375
OCCc1nccc(C2CCC2)n1                       C3–H18  1.094               0.962       6.285                                       0.362
C=C(C)N(B(O)O)C(=O)O                      O6–H16  0.958               0.882       5.283                                       0.185
CC(CO)CO                                  C1–H9   1.089               1.198       -2.664                                      0.162

O=C(O)C[C@@H]1CCOC1=O

Positions:
O1 1.189 1.402 1.810
C2 1.828 0.674 1.094
O3 3.107 0.340 1.352
C4 1.336 0.038 -0.173
C5 -0.139 0.285 -0.396
C6 -1.111 -0.441 0.522
C7 -2.351 -0.517 -0.357
O8 -1.854 -0.640 -1.704
C9 -0.583 -0.180 -1.772
O10 0.046 -0.167 -2.789
H11 3.425 0.934 2.412
H12 1.558 -1.030 -0.133
H13 1.917 0.437 -1.006
H14 -0.334 1.360 -0.351
H15 -0.741 -1.446 0.735
H16 -1.285 0.076 1.461
H17 -2.950 0.392 -0.294
H18 -2.982 -1.379 -0.166

Forces:
O1 -0.195 0.061 -0.030
C2 0.414 0.237 0.610
O3 1.478 2.331 4.296
C4 0.102 -0.077 -0.089
C5 -0.010 0.022 0.013
C6 -0.010 -0.012 0.035
C7 -0.015 -0.028 -0.017
O8 0.009 0.012 0.019
C9 -0.013 -0.001 -0.007
O10 0.010 0.001 -0.013
H11 -1.757 -2.555 -4.792
H12 -0.014 -0.006 -0.011
H13 -0.019 -0.004 -0.003
H14 0.005 -0.005 0.002
H15 -0.003 0.009 -0.002
H16 0.005 0.003 -0.010
H17 0.003 -0.004 0.000
H18 0.007 0.017 0.001

N#CC[C@@H](CC=O)Cc1ccc([N+](=O)[O-])cc1

Positions:
N1 -3.007 0.199 -1.969
C2 -2.036 -0.389 -1.747
C3 -0.769 -1.064 -1.469
C4 0.424 -0.112 -1.650
C5 0.558 0.343 -3.095
C6 0.965 -0.742 -4.054
O7 1.221 -1.876 -3.726
C8 0.324 1.109 -0.723
C9 0.186 0.732 0.726
C10 -1.037 0.858 1.383
C11 -1.178 0.471 2.710
C12 -0.074 -0.048 3.366
N13 -0.211 -0.465 4.767
O14 0.769 -0.950 5.312
O15 -1.298 -0.303 5.302
C16 1.159 -0.186 2.747
C17 1.278 0.209 1.422
H18 -0.665 -1.920 -2.133
H19 -0.800 -1.437 -0.446
H20 1.313 -0.687 -1.385
H21 1.307 1.138 -3.183
H22 -0.376 0.786 -3.460
H23 1.034 -0.438 -5.113
H24 1.150 1.666 -0.849
H25 -0.527 1.720 -1.026
H26 -1.892 1.256 0.851
H27 -2.117 0.561 3.233
H28 1.991 -0.592 3.298
H29 2.234 0.113 0.925

Forces:
N1 0.008 0.004 0.001
C2 -0.022 0.006 -0.004
C3 0.039 -0.026 -0.031
C4 -0.080 -0.030 0.046
C5 -0.004 0.038 -0.010
C6 0.012 -0.004 -0.024
O7 0.000 -0.005 -0.001
C8 -2.845 -1.925 0.398
C9 -0.055 -0.029 0.013
C10 -0.034 -0.013 0.016
C11 0.007 -0.004 0.010
C12 0.002 -0.001 0.017
N13 -0.023 0.005 0.009
O14 0.011 0.002 -0.003
O15 0.002 -0.002 -0.006
C16 -0.002 0.007 -0.036
C17 -0.016 0.010 0.011
H18 -0.012 0.007 0.011
H19 0.002 -0.004 0.007
H20 0.001 -0.006 0.000
H21 -0.004 -0.011 -0.002
H22 0.009 -0.003 0.007
H23 -0.004 -0.001 0.016
H24 3.032 2.029 -0.458
H25 -0.067 -0.036 0.010
H26 0.016 -0.002 0.003
H27 0.003 0.001 -0.008
H28 0.010 0.000 0.011
H29 0.016 -0.008 -0.004

CC(C)(C)C=C=CCF

Positions:
C1 0.027 0.868 -1.335
C2 -0.407 1.087 0.108
C3 0.138 2.424 0.616
C4 -1.934 1.097 0.194
C5 0.112 -0.011 1.013
C6 0.825 -1.035 0.624
C7 1.513 -2.076 0.225
C8 0.856 -3.347 -0.201
F9 1.136 -3.600 -1.541
H10 1.113 0.858 -1.422
H11 -0.360 1.670 -1.964
H12 -0.349 -0.081 -1.718
H13 -0.255 3.244 0.013
H14 1.226 2.445 0.559
H15 -0.153 2.596 1.652
H16 -2.430 -0.031 -0.242
H17 -2.339 1.909 -0.411
H18 -2.268 1.243 1.222
H19 -0.140 0.074 2.067
H20 2.596 -2.039 0.193
H21 1.234 -4.199 0.364
H22 -0.224 -3.282 -0.090

Forces:
C1 0.017 -0.008 0.005
C2 -0.050 -0.217 -0.103
C3 -0.080 0.034 -0.030
C4 -1.205 -2.869 -1.132
C5 0.037 -0.040 0.001
C6 -0.049 0.069 0.030
C7 0.045 -0.026 -0.018
C8 -0.008 -0.020 0.000
F9 0.004 0.004 0.002
H10 0.009 0.006 0.007
H11 -0.010 0.009 -0.008
H12 -0.004 0.005 0.010
H13 0.013 -0.008 0.015
H14 -0.009 -0.016 -0.007
H15 -0.003 0.009 0.030
H16 1.467 3.400 1.315
H17 -0.079 -0.163 -0.084
H18 -0.078 -0.180 -0.028
H19 0.002 -0.001 -0.005
H20 -0.017 0.005 0.005
H21 0.003 0.005 -0.002
H22 -0.006 0.003 -0.001

C=CO[C@@H](/C=C\c1ccc(C#N)cc1)[S@@](C)=O

Positions:
C1 -0.813 -1.127 -2.474
C2 -2.094 -1.206 -2.117
O3 -2.681 -0.703 -0.993
C4 -1.829 -0.048 -0.075
C5 -1.562 1.358 -0.484
C6 -0.370 1.967 -0.488
C7 0.914 1.387 -0.064
C8 2.033 1.560 -0.890
C9 3.255 1.003 -0.555
C10 3.379 0.278 0.632
C11 4.642 -0.303 0.985
N12 5.663 -0.774 1.264
C13 2.281 0.126 1.479
C14 1.056 0.682 1.135
S15 -2.774 -0.068 1.509
C16 -2.710 -1.849 1.723
O17 -1.862 0.511 2.527
H18 -0.058 -0.612 -1.902
H19 -0.517 -1.601 -3.396
H20 -2.746 -1.650 -2.649
H21 -0.916 -0.622 0.100
H22 -2.430 1.892 -0.851
H23 -0.323 2.972 -0.893
H24 1.935 2.124 -1.807
H25 4.112 1.127 -1.201
H26 2.394 -0.414 2.408
H27 0.211 0.598 1.807
H28 -3.219 -2.066 2.658
H29 -1.666 -2.150 1.788
H30 -3.215 -2.330 0.890

Forces:
C1 0.060 0.058 0.084
C2 4.478 2.968 3.496
O3 0.034 0.095 0.160
C4 -0.041 -0.020 -0.015
C5 0.021 -0.008 0.008
C6 -0.017 0.027 -0.004
C7 0.043 -0.002 -0.022
C8 -0.028 0.007 0.006
C9 0.018 0.014 -0.020
C10 -0.006 -0.033 0.036
C11 0.009 0.005 -0.008
N12 -0.008 0.002 0.002
C13 0.008 0.016 0.002
C14 -0.013 -0.015 0.005
S15 0.019 -0.007 0.023
C16 -0.010 0.020 0.009
O17 -0.007 -0.005 -0.008
H18 0.013 -0.009 -0.013
H19 -0.006 -0.003 -0.006
H20 -4.551 -3.100 -3.715
H21 0.001 0.004 -0.005
H22 -0.003 0.004 -0.002
H23 -0.005 -0.010 0.000
H24 -0.003 -0.002 -0.002
H25 -0.004 -0.003 0.007
H26 -0.003 0.005 -0.011
H27 0.003 0.000 0.005
H28 -0.007 -0.001 -0.004
H29 0.010 -0.003 -0.007
H30 -0.002 -0.006 -0.002

OCCc1nccc(C2CCC2)n1

Positions:
O1 0.031 -0.089 -2.903
C2 1.381 -0.485 -2.772
C3 2.204 0.488 -1.941
C4 1.834 0.508 -0.484
N5 2.798 0.834 0.384
C6 2.448 0.850 1.669
C7 1.167 0.543 2.103
C8 0.229 0.218 1.132
C9 -1.186 -0.123 1.460
C10 -2.313 0.685 0.765
C11 -3.126 -0.622 0.654
C12 -1.803 -1.399 0.831
N13 0.571 0.209 -0.163
H14 -0.284 0.009 -1.995
H15 1.451 -1.488 -2.336
H16 1.790 -0.533 -3.780
H17 3.265 0.253 -2.011
H18 2.084 1.374 -2.296
H19 3.226 1.114 2.374
H20 0.909 0.555 3.151
H21 -1.327 -0.121 2.540
H22 -2.740 1.519 1.317
H23 -1.978 1.026 -0.213
H24 -3.690 -0.790 -0.259
H25 -3.783 -0.755 1.512
H26 -1.807 -2.301 1.438
H27 -1.334 -1.603 -0.129

Forces:
O1 -0.017 0.040 0.025
C2 0.038 -0.173 0.056
C3 0.751 -5.458 2.210
C4 0.009 -0.119 0.063
N5 -0.012 -0.004 -0.040
C6 -0.015 0.011 0.046
C7 0.013 -0.006 -0.003
C8 -0.013 0.009 -0.005
C9 -0.011 -0.006 -0.034
C10 0.007 -0.017 0.019
C11 0.020 -0.019 0.000
C12 -0.027 0.017 0.025
N13 0.022 0.005 0.009
H14 0.012 -0.009 -0.022
H15 -0.015 0.010 -0.036
H16 0.000 0.006 0.000
H17 0.010 -0.098 0.032
H18 -0.780 5.781 -2.340
H19 0.003 0.001 0.003
H20 -0.001 0.001 -0.001
H21 0.004 0.002 0.012
H22 -0.007 0.012 0.002
H23 0.002 0.006 -0.009
H24 -0.005 0.003 -0.001
H25 0.001 0.003 0.000
H26 0.000 0.004 0.000
H27 0.010 -0.006 -0.015

C=C(C)N(B(O)O)C(=O)O

Positions:
C1 -0.399 1.200 -1.597
C2 -0.278 0.799 -0.330
C3 -0.476 1.680 0.861
N4 0.042 -0.573 -0.036
B5 1.375 -0.912 0.467
O6 2.250 0.131 0.559
O7 1.727 -2.164 0.814
C8 -0.929 -1.555 -0.164
O9 -0.753 -2.713 0.143
O10 -2.114 -1.164 -0.644
H11 -0.666 2.221 -1.824
H12 -0.216 0.520 -2.417
H13 -0.729 2.693 0.558
H14 0.438 1.706 1.452
H15 -1.272 1.288 1.494
H16 3.030 -0.142 0.868
H17 0.964 -2.754 0.689
H18 -2.061 -0.239 -0.920

Forces:
C1 0.005 -0.003 -0.009
C2 -0.005 -0.014 0.003
C3 0.020 0.035 -0.027
N4 -0.003 -0.006 0.003
B5 -0.090 0.005 -0.033
O6 -4.635 1.436 -1.788
O7 0.023 0.077 -0.009
C8 -0.017 0.027 0.003
O9 0.018 -0.020 -0.003
O10 -0.004 0.002 -0.002
H11 0.001 0.004 -0.004
H12 -0.003 0.007 0.009
H13 0.004 -0.012 0.001
H14 -0.002 -0.003 0.003
H15 -0.018 -0.015 0.018
H16 4.722 -1.508 1.833
H17 -0.016 -0.006 -0.001
H18 0.001 -0.007 0.000

CC(CO)CO

Positions:
C1 1.367 0.954 0.611
C2 0.309 -0.116 0.368
C3 -1.061 0.534 0.366
O4 -2.056 -0.467 0.153
C5 0.590 -0.847 -0.940
O6 -0.144 -2.044 -1.093
H7 1.391 1.670 -0.212
H8 1.169 1.506 1.529
H9 2.456 0.462 0.702
H10 0.339 -0.853 1.175
H11 -1.234 1.040 1.319
H12 -1.103 1.282 -0.434
H13 -2.913 -0.043 0.093
H14 0.401 -0.160 -1.777
H15 1.643 -1.127 -0.981
H16 -1.057 -1.835 -0.872

Forces:
C1 2.133 -1.011 0.190
C2 0.113 -0.083 0.019
C3 -0.004 0.055 -0.015
O4 0.015 -0.019 0.000
C5 0.013 -0.009 -0.004
O6 -0.004 0.008 -0.001
H7 0.090 -0.033 -0.007
H8 0.090 -0.039 0.013
H9 -2.413 1.111 -0.204
H10 -0.004 0.014 -0.012
H11 -0.005 0.001 0.004
H12 0.005 -0.005 0.012
H13 -0.007 0.006 -0.001
H14 -0.002 0.003 -0.002
H15 -0.022 0.006 0.009
H16 -0.001 -0.008 0.000